# Electron affinities of radicals (calculated, isolated molecules, 298.15 K, ±2 kJ/mol)

radical	anion	electron affinity (kJ/mol)
CNC(=O)[C](N)c1ccco1	CNC(=O)[C-](N)c1ccco1	116
CCOc1c([NH])n[nH]c1OC	CCOc1c([NH-])n[nH]c1OC	140
NC(=O)[C]1CCN(Br)CC1	NC(=O)[C-]1CCN(Br)CC1	164
CNC(=O)C([NH])c1ccco1	CNC(=O)C([NH-])c1ccco1	165
CC(=O)Nc1ccccc1[NH]	CC(=O)Nc1ccccc1[NH-]	189
[CH2]C(=O)Nc1ccccc1N	[CH2-]C(=O)Nc1ccccc1N	195
[CH2]C(=O)Oc1cscc1C	[CH2-]C(=O)Oc1cscc1C	209
CCOC1=C(OC)[N]N=C1N	CCOc1c(N)n[n-]c1OC	210
COc1ccccc1[O]	COc1ccccc1[O-]	212
C=CC(C[O])SC=COC	C=CC(C[O-])SC=COC	230
CC(=O)[N]c1ccccc1N	CC(=O)[N-]c1ccccc1N	251
C[N]C(=O)C(N)c1ccco1	C[N-]C(=O)C(N)c1ccco1	286
[NH]C(=O)C1CCN(Br)CC1	[NH-]C(=O)C1CCN(Br)CC1	301
O=C(O)[C](C(=O)O)c1ccc([N+](=O)[O-])cc1	O=C(O)[C-](C(=O)O)c1ccc([N+](=O)[O-])cc1	375
[O]C(=O)C(C(=O)O)c1ccc([N+](=O)[O-])cc1	O=C([O-])C(C(=O)O)c1ccc([N+](=O)[O-])cc1	484